**Calculated enthalpies of homolysis (isolated molecules, 298.15 K, some bonds left out, machine-learned potential, ±2 kJ/mol)**

CC(=O)NC(NC(=O)c1ncc(N)nn1)c1ccc(C(C)=O)nn1

bond: radicals formed | enthalpy of homolysis (kJ/mol)
C-C: methyl radical, [CH3] + CC(=O)c1ccc(C(N[C]=O)NC(=O)c2ncc(N)nn2)nn1 | 374
C-N: acetyl radical, C[C]=O + CC(=O)c1ccc(C([NH])NC(=O)c2ncc(N)nn2)nn1 | 407
C-N: CC([NH])=O + CC(=O)c1ccc([CH]NC(=O)c2ncc(N)nn2)nn1 | 321
C-N: CC(=O)N[CH]c1ccc(C(C)=O)nn1 + [NH]C(=O)c1ncc(N)nn1 | 336
C-N: CC(=O)NC([NH])c1ccc(C(C)=O)nn1 + Nc1cnc([C]=O)nn1 | 425
C-C: CC(=O)NC(N[C]=O)c1ccc(C(C)=O)nn1 + Nc1cn[c]nn1 | 423
C-N: CC(=O)NC(NC(=O)c1nc[c]nn1)c1ccc(C(C)=O)nn1 + amino radical, [NH2] | 454
C-C: CC(=O)N[CH]NC(=O)c1ncc(N)nn1 + CC(=O)c1cc[c]nn1 | 389
C-C: CC(=O)NC(NC(=O)c1ncc(N)nn1)c1cc[c]nn1 + acetyl radical, C[C]=O | 398
C-C: CC(=O)NC(NC(=O)c1ncc(N)nn1)c1ccc([C]=O)nn1 + methyl radical, [CH3] | 375
C-H: [CH2]C(=O)NC(NC(=O)c1ncc(N)nn1)c1ccc(C(C)=O)nn1 + hydrogen atom, [H] | 412
N-H: CC(=O)[N]C(NC(=O)c1ncc(N)nn1)c1ccc(C(C)=O)nn1 + hydrogen atom, [H] | 452
C-H: CC(=O)N[C](NC(=O)c1ncc(N)nn1)c1ccc(C(C)=O)nn1 + hydrogen atom, [H] | 328
N-H: CC(=O)NC([N]C(=O)c1ncc(N)nn1)c1ccc(C(C)=O)nn1 + hydrogen atom, [H] | 465
C-H: CC(=O)NC(NC(=O)c1n[c]c(N)nn1)c1ccc(C(C)=O)nn1 + hydrogen atom, [H] | 433
N-H: CC(=O)NC(NC(=O)c1ncc([NH])nn1)c1ccc(C(C)=O)nn1 + hydrogen atom, [H] | 413
C-H: CC(=O)NC(NC(=O)c1ncc(N)nn1)c1[c]cc(C(C)=O)nn1 + hydrogen atom, [H] | 479
C-H: CC(=O)NC(NC(=O)c1ncc(N)nn1)c1c[c]c(C(C)=O)nn1 + hydrogen atom, [H] | 478
C-H: [CH2]C(=O)c1ccc(C(NC(C)=O)NC(=O)c2ncc(N)nn2)nn1 + hydrogen atom, [H] | 400

NCCC(=O)c1cccc(Cc2ccccc2)c1

C-N: amino radical, [NH2] + [CH2]CC(=O)c1cccc(Cc2ccccc2)c1 | 364
C-C: [CH2]N + [CH2]C(=O)c1cccc(Cc2ccccc2)c1 | 328
C-C: [CH2]CN + O=[C]c1cccc(Cc2ccccc2)c1 | 360
C-C: NCC[C]=O + [c]1cccc(Cc2ccccc2)c1 | 413
C-C: NCCC(=O)c1c[c]ccc1 + benzyl radical, [CH2]c1ccccc1 | 381
C-C: [CH2]c1cccc(C(=O)CCN)c1 + phenyl radical, [c]1ccccc1 | 382
N-H: [NH]CCC(=O)c1cccc(Cc2ccccc2)c1 + hydrogen atom, [H] | 422
C-H: N[CH]CC(=O)c1cccc(Cc2ccccc2)c1 + hydrogen atom, [H] | 387
C-H: NC[CH]C(=O)c1cccc(Cc2ccccc2)c1 + hydrogen atom, [H] | 394
C-H: NCCC(=O)c1[c]ccc(Cc2ccccc2)c1 + hydrogen atom, [H] | 469
C-H: NCCC(=O)c1c[c]cc(Cc2ccccc2)c1 + hydrogen atom, [H] | 471
C-H: NCCC(=O)c1cc[c]c(Cc2ccccc2)c1 + hydrogen atom, [H] | 471
C-H: NCCC(=O)c1cccc([CH]c2ccccc2)c1 + hydrogen atom, [H] | 349
C-H: NCCC(=O)c1cccc(Cc2[c]cccc2)c1 + hydrogen atom, [H] | 471
C-H: NCCC(=O)c1cccc(Cc2c[c]ccc2)c1 + hydrogen atom, [H] | 471
C-H: NCCC(=O)c1cccc(Cc2cc[c]cc2)c1 + hydrogen atom, [H] | 473
C-H: NCCC(=O)c1[c]c(Cc2ccccc2)ccc1 + hydrogen atom, [H] | 469

COC(=O)c1cnc(F)cn1

C-O: methyl radical, [CH3] + [O]C(=O)c1cnc(F)cn1 | 372
C-O: methoxy radical, C[O] + O=[C]c1cnc(F)cn1 | 423
C-C: CO[C]=O + Fc1cn[c]cn1 | 425
C-F: COC(=O)c1cn[c]cn1 + fluorine atom, [F] | 524
C-H: [CH2]OC(=O)c1cnc(F)cn1 + hydrogen atom, [H] | 416
C-H: COC(=O)c1[c]nc(F)cn1 + hydrogen atom, [H] | 462
C-H: COC(=O)c1cnc(F)[c]n1 + hydrogen atom, [H] | 454

C#CC1CCN(CN)C1

C-C: [C]#C + NCN1C[CH]CC1 | 512
C-N: C#CC1CC[N]C1 + [CH2]N | 308
C-N: C#CC1CCN([CH2])C1 + amino radical, [NH2] | 337
C-H: [C]#CC1CCN(CN)C1 + hydrogen atom, [H] | 557
C-H: C#C[C]1CCN(CN)C1 + hydrogen atom, [H] | 358
C-H: C#CC1[CH]CN(CN)C1 + hydrogen atom, [H] | 412
C-H: C#CC1C[CH]N(CN)C1 + hydrogen atom, [H] | 378
C-H: C#CC1CCN([CH]N)C1 + hydrogen atom, [H] | 386
N-H: C#CC1CCN(C[NH])C1 + hydrogen atom, [H] | 422
C-H: C#CC1[CH]N(CN)CC1 + hydrogen atom, [H] | 381

CC(=O)NC1COC(C(C)(C)C)C1

C-C: methyl radical, [CH3] + CC(C)(C)C1CC(N[C]=O)CO1 | 370
C-N: acetyl radical, C[C]=O + CC(C)(C)C1CC([NH])CO1 | 404
C-N: CC([NH])=O + CC(C)(C)C1C[CH]CO1 | 399
C-C: CC(=O)NC1C[CH]OC1 + tert-butyl radical, C[C](C)C | 350
C-C: C[C](C)C1CC(NC(C)=O)CO1 + methyl radical, [CH3] | 369
C-H: [CH2]C(=O)NC1COC(C(C)(C)C)C1 + hydrogen atom, [H] | 413
N-H: CC(=O)[N]C1COC(C(C)(C)C)C1 + hydrogen atom, [H] | 452
C-H: CC(=O)N[C]1COC(C(C)(C)C)C1 + hydrogen atom, [H] | 396
C-H: CC(=O)NC1[CH]OC(C(C)(C)C)C1 + hydrogen atom, [H] | 393
C-H: CC(=O)NC1CO[C](C(C)(C)C)C1 + hydrogen atom, [H] | 391
C-H: [CH2]C(C)(C)C1CC(NC(C)=O)CO1 + hydrogen atom, [H] | 427
C-H: CC(=O)NC1[CH]C(C(C)(C)C)OC1 + hydrogen atom, [H] | 412

CC(=O)C(C)Cc1ccccc1

C-C: methyl radical, [CH3] + CC([C]=O)Cc1ccccc1 | 355
C-C: acetyl radical, C[C]=O + C[CH]Cc1ccccc1 | 348
C-C: CC(=O)[CH]Cc1ccccc1 + methyl radical, [CH3] | 341
C-C: C[CH]C(C)=O + benzyl radical, [CH2]c1ccccc1 | 288
C-C: [CH2]C(C)C(C)=O + phenyl radical, [c]1ccccc1 | 438
C-H: [CH2]C(=O)C(C)Cc1ccccc1 + hydrogen atom, [H] | 403
C-H: C[C](Cc1ccccc1)C(C)=O + hydrogen atom, [H] | 372
C-H: [CH2]C(Cc1ccccc1)C(C)=O + hydrogen atom, [H] | 426
C-H: CC(=O)C(C)[CH]c1ccccc1 + hydrogen atom, [H] | 372
C-H: CC(=O)C(C)Cc1[c]cccc1 + hydrogen atom, [H] | 470
C-H: CC(=O)C(C)Cc1c[c]ccc1 + hydrogen atom, [H] | 471
C-H: CC(=O)C(C)Cc1cc[c]cc1 + hydrogen atom, [H] | 472

CC(=O)Nc1cc2cnncc2c(OC(F)(F)F)c1[N+](=O)[O-]

C-C: methyl radical, [CH3] + O=[C]Nc1cc2cnncc2c(OC(F)(F)F)c1[N+](=O)[O-] | 379
C-N: acetyl radical, C[C]=O + [NH]c1cc2cnncc2c(OC(F)(F)F)c1[N+](=O)[O-] | 362
C-N: CC([NH])=O + O=[N+]([O-])c1[c]cc2cnncc2c1OC(F)(F)F | 475
C-O: CC(=O)Nc1cc2cnncc2[c]c1[N+](=O)[O-] + [O]C(F)(F)F | 438
C-O: CC(=O)Nc1cc2cnncc2c([O])c1[N+](=O)[O-] + F[C](F)F | 313
C-F: CC(=O)Nc1cc2cnncc2c(O[C](F)F)c1[N+](=O)[O-] + fluorine atom, [F] | 535
C-H: [CH2]C(=O)Nc1cc2cnncc2c(OC(F)(F)F)c1[N+](=O)[O-] + hydrogen atom, [H] | 410
N-H: CC(=O)[N]c1cc2cnncc2c(OC(F)(F)F)c1[N+](=O)[O-] + hydrogen atom, [H] | 427
C-H: CC(=O)Nc1[c]c2cnncc2c(OC(F)(F)F)c1[N+](=O)[O-] + hydrogen atom, [H] | 478
C-H: CC(=O)Nc1cc2[c]nncc2c(OC(F)(F)F)c1[N+](=O)[O-] + hydrogen atom, [H] | 452
C-H: CC(=O)Nc1cc2cnn[c]c2c(OC(F)(F)F)c1[N+](=O)[O-] + hydrogen atom, [H] | 453

C=Cc1c(Cl)ncc(C(C)=O)c1O

C-C: vinyl radical, [CH]=C + CC(=O)c1cnc(Cl)[c]c1O | 494
C-Cl: C=Cc1[c]ncc(C(C)=O)c1O + chlorine atom, [Cl] | 380
C-C: C=Cc1c(O)[c]cnc1Cl + acetyl radical, C[C]=O | 443
C-C: C=Cc1c(Cl)ncc([C]=O)c1O + methyl radical, [CH3] | 372
C-O: C=Cc1[c]c(C(C)=O)cnc1Cl + hydroxyl radical, [OH] | 494
C-H: [CH]=Cc1c(Cl)ncc(C(C)=O)c1O + hydrogen atom, [H] | 464
C-H: C=[C]c1c(Cl)ncc(C(C)=O)c1O + hydrogen atom, [H] | 427
C-H: C=Cc1c(Cl)n[c]c(C(C)=O)c1O + hydrogen atom, [H] | 446
C-H: [CH2]C(=O)c1cnc(Cl)c(C=C)c1O + hydrogen atom, [H] | 405
O-H: C=Cc1c(Cl)ncc(C(C)=O)c1[O] + hydrogen atom, [H] | 417